Conformers, calculated (gas phase, atoms numbered as in the SMILES, hydrogens last, ±0.004 eV)

CP(C)[C@@H]1C[C@@H](OC(F)(F)F)[C@H](C=O)[C@H]1S

conformer,shape,ΔE (eV)
1,C1-P2-C4-C5 -66°; C5-C6-O7-C8 -149°; C6-O7-C8-F9 -56°; C6-C12-C13-O14 5°; C12-C15-S16-H30 61°,0.000
2,C1-P2-C4-C5 -177°; C5-C6-O7-C8 -95°; C6-O7-C8-F9 -64°; C6-C12-C13-O14 -126°; C12-C15-S16-H30 -68°,0.003
3,C1-P2-C4-C5 36°; C5-C6-O7-C8 -152°; C6-O7-C8-F9 -176°; C6-C12-C13-O14 1°; C12-C15-S16-H30 178°,0.021
4,C1-P2-C4-C5 -157°; C5-C6-O7-C8 -153°; C6-O7-C8-F9 64°; C6-C12-C13-O14 -109°; C12-C15-S16-H30 -151°,0.061
5,C1-P2-C4-C5 171°; C5-C6-O7-C8 -151°; C6-O7-C8-F9 -176°; C6-C12-C13-O14 -121°; C12-C15-S16-H30 -76°,0.075

CP(C)[C@@H]1C[C@H](OC(F)(F)F)[C@@H](C=O)[C@@H]1S

conformer,shape,ΔE (eV)
1,C1-P2-C4-C5 -170°; C5-C6-O7-C8 152°; C6-O7-C8-F9 176°; C6-C12-C13-O14 12°; C12-C15-S16-H30 -166°,0.000
2,C1-P2-C4-C5 -81°; C5-C6-O7-C8 152°; C6-O7-C8-F9 55°; C6-C12-C13-O14 119°; C12-C15-S16-H30 -61°,0.009
3,C1-P2-C4-C5 -144°; C5-C6-O7-C8 157°; C6-O7-C8-F9 177°; C6-C12-C13-O14 10°; C12-C15-S16-H30 -60°,0.011
4,C1-P2-C4-C5 -170°; C5-C6-O7-C8 87°; C6-O7-C8-F9 -177°; C6-C12-C13-O14 121°; C12-C15-S16-H30 -169°,0.029
5,C1-P2-C4-C5 -48°; C5-C6-O7-C8 158°; C6-O7-C8-F9 -63°; C6-C12-C13-O14 20°; C12-C15-S16-H30 162°,0.070

CP(C)[C@@H]1C[C@H](OC(F)(F)F)[C@@H](C=O)[C@H]1S

conformer,shape,ΔE (eV)
1,C1-P2-C4-C5 -168°; C5-C6-O7-C8 91°; C6-O7-C8-F9 -55°; C6-C12-C13-O14 141°; C12-C15-S16-H30 -65°,0.000
2,C1-P2-C4-C5 45°; C5-C6-O7-C8 98°; C6-O7-C8-F9 -56°; C6-C12-C13-O14 6°; C12-C15-S16-H30 175°,0.021
3,C1-P2-C4-C5 48°; C5-C6-O7-C8 147°; C6-O7-C8-F9 177°; C6-C12-C13-O14 8°; C12-C15-S16-H30 173°,0.022
4,C1-P2-C4-C5 -59°; C5-C6-O7-C8 96°; C6-O7-C8-F9 65°; C6-C12-C13-O14 14°; C12-C15-S16-H30 76°,0.037
5,C1-P2-C4-C5 -64°; C5-C6-O7-C8 88°; C6-O7-C8-F9 61°; C6-C12-C13-O14 11°; C12-C15-S16-H30 59°,0.056

CP(C)[C@@H]1C[C@@H]2CCNC[C@H]2N[C@@H](OC(F)(F)F)C1

conformer,shape,ΔE (eV)
1,C1-P2-C4-C5 -69°; N12-C13-O14-C15 -92°; C13-O14-C15-F16 175°; C5 on C6 equatorial; N12 on C11 equatorial,0.000
2,C1-P2-C4-C5 -177°; N12-C13-O14-C15 -132°; C13-O14-C15-F16 -178°; C5 on C6 equatorial; N12 on C11 equatorial,0.073
3,C1-P2-C4-C5 81°; N12-C13-O14-C15 -127°; C13-O14-C15-F16 -179°; C5 on C6 equatorial; N12 on C11 equatorial,0.134
4,C1-P2-C4-C5 -167°; N12-C13-O14-C15 -126°; C13-O14-C15-F16 -179°; C5 on C6 equatorial; N12 on C11 equatorial,0.150
5,C1-P2-C4-C5 -54°; N12-C13-O14-C15 -121°; C13-O14-C15-F16 60°; C5 on C6 equatorial; N12 on C11 equatorial,0.168